# Enthalpies of isomers (calculated, gas phase, 298.15 K)

## C14H20F2N2O (±0.013 eV)

isomer: enthalpy above the lowest of these (eV)
- CC[C@]12C[C@@H](C(F)F)CCC[C@@]1(C(C)=O)N[C@H]2C#N: 0.000
- CC[C@]12C[C@H](C(F)F)CCC[C@]1(C(C)=O)N[C@H]2C#N: 0.542
- CC[C@]12C[C@@H](C(F)F)CCC[C@]1(C(C)=O)N[C@@H]2C#N: 0.487
- CC[C@]12C[C@@H](C(F)F)CCC[C@]1(C(C)=O)N[C@H]2C#N: 0.555

## C12H11NO3 (±0.011 eV)

- C#CCC/C(O)=C\c1ccc([N+](=O)[O-])cc1: 0.127
- C#CCC/C(O)=C/c1ccc([N+](=O)[O-])cc1: 0.000

## C11H9ClF3N5O3 (±0.014 eV)

- CC(C)[C@H](C#N)[C@](Cl)(c1ncno1)c1nnc(OC(F)(F)F)o1: 0.020
- CC(C)[C@H](C#N)[C@@](Cl)(c1ncno1)c1nnc(OC(F)(F)F)o1: 0.000

## C5H7NO3 (±0.008 eV)

- CC(=O)/C=C(/O)C(N)=O: 0.152
- CC(=O)/C=C(\O)C(N)=O: 0.000

## C10H10F3NO (±0.03 eV)

- NCCC(=O)c1ccc(C(F)(F)F)cc1: 0.000
- NC/C(O)=C/c1ccc(C(F)(F)F)cc1: 0.244
- NCC(=O)Cc1ccc(C(F)(F)F)cc1: 0.056
- Nc1ccc(C/C(O)=C/C(F)(F)F)cc1: 0.158

## C17H23N3O4 (±0.04 eV)

- C#Cc1cn(CC[C@]23CCCC[C@H]2OCOCCC3)c([N+](=O)[O-])n1: 5.346
- COC(=O)[C@H]1CCCN1C(=O)Nc1coc2c1CC[C@@H]1NCC[C@H]21: 0.000
- O=C(O[C@H]1C[C@H](O)CC[C@@H]2C[C@H](/C=N/O)N[C@H]2C1)c1ccncc1: 1.951
- COc1ccc2c(c1NC(C)=O)C[C@H]1N(C(C)=O)CO[C@@]21N(C)C: 0.168
- CCO[C@H]1[C@H]([C@H](C)c2ccc3onnc3c2)CNC[C@H]1C(=O)OC: 1.870
- NC(=O)c1cccc(NC(=O)CO[C@H]2CCCCC[C@H]2/C=N/O)c1: 0.791

## C8H17NO2S (±0.02 eV)

- CO[C@]1(C)CC[C@@H](NO)CCS1: 1.303
- CS(=O)(=O)[C@H]1CCCCCNC1: 0.000

## C13H12OS (±0.03 eV)

- O=C(c1cccc2ccsc12)C1CCC1: 0.489
- CS/C=C/c1cccc(-c2ccco2)c1: 1.035
- COc1ccsc1/C=C/c1ccccc1: 1.053
- Cc1ccc(-c2ccc([C@H]3CO3)s2)cc1: 1.212
- CC(=O)Cc1ccc(-c2cccs2)cc1: 0.000
- c1ccc(Cc2ccc([C@H]3CO3)s2)cc1: 1.419